**Enthalpies of isomers of C6H13BrN2, calculated (isolated molecules, 298.15 K, ±0.018 eV)**

{"isomer": "NC[C@@H]1CCC[C@@H](Br)N1", "enthalpy_above_the_lowest_of_these_ev": 0.000}
{"isomer": "NCN1CCC(Br)CC1", "enthalpy_above_the_lowest_of_these_ev": 0.460}
{"isomer": "NCC1CCN(Br)CC1", "enthalpy_above_the_lowest_of_these_ev": 1.223}
{"isomer": "CN(C)/C=C/N(C)CBr", "enthalpy_above_the_lowest_of_these_ev": 1.555}
{"isomer": "CCN1CCN(Br)CC1", "enthalpy_above_the_lowest_of_these_ev": 1.619}
{"isomer": "CN(C)CN(C)/C=C/Br", "enthalpy_above_the_lowest_of_these_ev": 1.796}
{"isomer": "CN(C)N1CC[C@@H](Br)C1", "enthalpy_above_the_lowest_of_these_ev": 1.904}
{"isomer": "CN(C)[C@@H]1CCN(Br)C1", "enthalpy_above_the_lowest_of_these_ev": 1.908}